## Reaction energies (calculated, isolated molecules, 298.15 K, ±0.4 to 1 kcal/mol)

reaction	reaction enthalpy (kcal/mol)
COC(=O)c1cc(C(C)=O)no1 + methylamine (CN) -> CN=C(C)c1cc(C(=O)OC)on1 + water (O)	-3.0
CC(=O)NN1CCC(C2CC2)C1 + hydrogen ([H][H]) -> CCCC1CCN(NC(C)=O)C1	-35.7
CN(C)c1nc(C2CC2)cs1 + chlorine (ClCl) -> CN(C)c1nc(C2(Cl)CC2)cs1 + hydrogen chloride (Cl)	-29.1
O=CCOC(=O)c1cccc(C=O)c1 + hydrogen cyanide (C#N) -> N#CC(O)c1cccc(C(=O)OCC=O)c1	-8.1
C#CC=CCS(C)(=O)=O + bromine (BrBr) -> C#CC(Br)C(Br)CS(C)(=O)=O	-19.7
FC(F)(F)C1=CCCC1 + chlorine (ClCl) -> FC(F)(F)C1=CCCC1Cl + hydrogen chloride (Cl)	-29.0
NC(CO)CC=O + chlorine (ClCl) -> NC(Cl)(CO)CC=O + hydrogen chloride (Cl)	-33.8
C=CC=C(C(=O)O)C(=O)c1ccncc1 + nitric acid (O[N+](=O)[O-]) -> C=CC=C(C(=O)O)C(=O)c1ccncc1[N+](=O)[O-] + water (O)	-23.3
O=NOCCO -> C=CON=O + water (O)	7.7
CCC(Cl)CC + chlorine (ClCl) -> CCC(Cl)CCCl + hydrogen chloride (Cl)	-29.0
Nc1ccc(C(CF)C(=O)O)cc1 + nitric acid (O[N+](=O)[O-]) -> Nc1ccc(C(CF)C(=O)O)c([N+](=O)[O-])c1 + water (O)	-27.2